**Electron affinities of radicals, calculated (gas phase, 298.15 K, ±2 kJ/mol)**

{"radical": "NC(=O)[CH]Nc1ccccc1", "anion": "NC(=O)[CH-]Nc1ccccc1", "electron_affinity_kj_per_mol": 122.3}
{"radical": "[CH2]C(=O)NC(C)O", "anion": "[CH2-]C(=O)NC(C)O", "electron_affinity_kj_per_mol": 182.9}
{"radical": "NC(=O)C[N]c1ccccc1", "anion": "NC(=O)C[N-]c1ccccc1", "electron_affinity_kj_per_mol": 203.9}
{"radical": "[CH2]C(=O)OCC(=O)C=CC", "anion": "[CH2-]C(=O)OCC(=O)C=CC", "electron_affinity_kj_per_mol": 204.9}
{"radical": "CC=CC(=O)[CH]OC(C)=O", "anion": "CC=CC(=O)[CH-]OC(C)=O", "electron_affinity_kj_per_mol": 206.5}
{"radical": "NC(=O)[C]1CC(C(=O)O)C(=O)O1", "anion": "NC(=O)[C-]1CC(C(=O)O)C(=O)O1", "electron_affinity_kj_per_mol": 207.1}
{"radical": "NC(=O)[CH]OC(=O)OCC(N)=O", "anion": "NC(=O)[CH-]OC(=O)OCC(N)=O", "electron_affinity_kj_per_mol": 231.6}
{"radical": "CC(=O)NC(C)[O]", "anion": "CC(=O)NC(C)[O-]", "electron_affinity_kj_per_mol": 250.2}
{"radical": "CC(=O)[N]C(C)O", "anion": "CC(=O)[N-]C(C)O", "electron_affinity_kj_per_mol": 293.4}
{"radical": "CC(C)(C)c1ccc(C([NH])=O)s1", "anion": "CC(C)(C)c1ccc(C([NH-])=O)s1", "electron_affinity_kj_per_mol": 297.6}
{"radical": "O=C(O)[CH]C(=O)Nc1cccc(C(F)(F)F)c1", "anion": "O=C(O)[CH-]C(=O)Nc1cccc(C(F)(F)F)c1", "electron_affinity_kj_per_mol": 323.2}
{"radical": "[NH]C(=O)CNc1ccccc1", "anion": "[NH-]C(=O)CNc1ccccc1", "electron_affinity_kj_per_mol": 325.2}
{"radical": "NC(=O)C1C[C](C(=O)O)C(=O)O1", "anion": "NC(=O)C1C[C-](C(=O)O)C(=O)O1", "electron_affinity_kj_per_mol": 325.3}
{"radical": "[NH]C(=O)C1CC(C(=O)O)C(=O)O1", "anion": "[NH-]C(=O)C1CC(C(=O)O)C(=O)O1", "electron_affinity_kj_per_mol": 373.6}
{"radical": "[NH]C(=O)COC(=O)OCC(N)=O", "anion": "[NH-]C(=O)COC(=O)OCC(N)=O", "electron_affinity_kj_per_mol": 376.2}
{"radical": "O=C(O)CC(=O)[N]c1cccc(C(F)(F)F)c1", "anion": "O=C(O)CC(=O)[N-]c1cccc(C(F)(F)F)c1", "electron_affinity_kj_per_mol": 378.3}
{"radical": "NC(=O)C1CC(C([O])=O)C(=O)O1", "anion": "NC(=O)C1CC(C(=O)[O-])C(=O)O1", "electron_affinity_kj_per_mol": 431.3}
{"radical": "[O]C(=O)CC(=O)Nc1cccc(C(F)(F)F)c1", "anion": "O=C([O-])CC(=O)Nc1cccc(C(F)(F)F)c1", "electron_affinity_kj_per_mol": 439.6}